Reaction energies (computed, gas phase, 298.15 K, from a machine-learned potential, ±0.02 eV)

reaction: heat of reaction (eV)
CC(C#N)CC(=O)O + water (O) → CC(CC(=O)O)C(N)=O: -0.841
CC(C#N)CC(=O)O + methane (C) → acetonitrile (CC#N) + CCCC(=O)O: 0.087
CC(C#N)CCc1ccccc1 + chlorine (ClCl) → CC(C#N)CCc1ccc(Cl)cc1 + hydrogen chloride (Cl): -1.272
CC(C#N)CCc1ccccc1 + nitric acid (O[N+](=O)[O-]) → CC(C#N)CCc1ccc([N+](=O)[O-])cc1 + water (O): -1.324
CC(C#N)CCl + chlorine (ClCl) → N#CC(CCl)CCl + hydrogen chloride (Cl): -1.130
CC(C#N)CCl + water (O) → CC(CCl)C(N)=O: -0.815
CC(C#N)C[N+](=O)[O-] + water (O) → CC(C[N+](=O)[O-])C(N)=O: -0.887
CC(C#N)C[N+](=O)[O-] + chlorine (ClCl) → CC(Cl)(C#N)C[N+](=O)[O-] + hydrogen chloride (Cl): -0.965